## Conformers, computed (gas phase, atoms numbered as in the SMILES, hydrogens last, machine-learned potential, ±0.1 kcal/mol)

### CN[C@@H]1NN(C=O)[C@@H]2CCC[C@]12B(O)O

conformer: shape, relative energy (kcal/mol)
1: C1-N2-C3-N4 -78°; N4-N5-C6-O7 165°; C11-C12-B13-O14 -171°; C12-B13-O14-H30 -177°; C12-B13-O15-H31 0°, 0.00
2: C1-N2-C3-N4 -75°; N4-N5-C6-O7 166°; C11-C12-B13-O14 -85°; C12-B13-O14-H30 178°; C12-B13-O15-H31 -178°, 1.64
3: C1-N2-C3-N4 -66°; N4-N5-C6-O7 -15°; C11-C12-B13-O14 178°; C12-B13-O14-H30 -180°; C12-B13-O15-H31 180°; hydrogen bond N4-H···O7 2.20 Å, 3.26
4: C1-N2-C3-N4 -166°; N4-N5-C6-O7 166°; C11-C12-B13-O14 -177°; C12-B13-O14-H30 -177°; C12-B13-O15-H31 179°, 3.92
5: C1-N2-C3-N4 -75°; N4-N5-C6-O7 -17°; C11-C12-B13-O14 116°; C12-B13-O14-H30 178°; C12-B13-O15-H31 -179°, 6.23

### CN[C@@H]1NN(C=O)[C@H]2CCC[C@@]12B(O)O

1: C1-N2-C3-N4 -65°; N4-N5-C6-O7 13°; C11-C12-B13-O14 -56°; C12-B13-O14-H30 179°; C12-B13-O15-H31 8°; hydrogen bond O15-H···N2 1.82 Å, 0.00
2: C1-N2-C3-N4 -61°; N4-N5-C6-O7 -164°; C11-C12-B13-O14 39°; C12-B13-O14-H30 176°; C12-B13-O15-H31 -176°, 2.44
3: C1-N2-C3-N4 -63°; N4-N5-C6-O7 13°; C11-C12-B13-O14 38°; C12-B13-O14-H30 176°; C12-B13-O15-H31 -176°, 4.02
4: C1-N2-C3-N4 -70°; N4-N5-C6-O7 7°; C11-C12-B13-O14 28°; C12-B13-O14-H30 177°; C12-B13-O15-H31 -175°, 8.55
5: C1-N2-C3-N4 62°; N4-N5-C6-O7 -168°; C11-C12-B13-O14 -98°; C12-B13-O14-H30 178°; C12-B13-O15-H31 -176°, 8.76

### CN[C@@H]1NN[C@@H]2CC[C@@H]3[C@H](NC(=O)C4CCCCCC4)CCC[C@]132

1: C1-N2-C3-N4 -65°; C9-C10-N11-C12 95°; C10-N11-C12-O13 9°; N11-C12-C14-C15 84°; hydrogen bond N11-H···N2 2.08 Å, 0.00
2: C1-N2-C3-N4 -70°; C9-C10-N11-C12 145°; C10-N11-C12-O13 -4°; N11-C12-C14-C15 -86°; hydrogen bond N11-H···N2 2.01 Å, 0.13
3: C1-N2-C3-N4 -75°; C9-C10-N11-C12 150°; C10-N11-C12-O13 -3°; N11-C12-C14-C15 2°; C8 on C9 equatorial; N11 on C10 axial; C3 on C24 axial; C6 on C24 equatorial; hydrogen bond N11-H···N2 1.93 Å, 1.25
4: C1-N2-C3-N4 -75°; C9-C10-N11-C12 86°; C10-N11-C12-O13 -10°; N11-C12-C14-C15 -174°, 1.86
5: C1-N2-C3-N4 -70°; C9-C10-N11-C12 137°; C10-N11-C12-O13 178°; N11-C12-C14-C15 160°; hydrogen bond N11-H···N2 2.04 Å, 3.55

### CN[C@@H]1NN[C@@H]2CC[C@H]3[C@@H](NC(=O)C4CCCCCC4)CCC[C@@]123

1: C1-N2-C3-N4 -83°; C9-C10-N11-C12 -79°; C10-N11-C12-O13 -6°; N11-C12-C14-C15 128°, 0.00
2: C1-N2-C3-N4 -82°; C9-C10-N11-C12 -77°; C10-N11-C12-O13 -7°; N11-C12-C14-C15 -89°, 0.73
3: C1-N2-C3-N4 -67°; C9-C10-N11-C12 -75°; C10-N11-C12-O13 -5°; N11-C12-C14-C15 122°; C8 on C9 axial; N11 on C10 equatorial; C3 on C24 axial; C6 on C24 equatorial, 1.17
4: C1-N2-C3-N4 -66°; C9-C10-N11-C12 -70°; C10-N11-C12-O13 -10°; N11-C12-C14-C15 -65°, 1.36
5: C1-N2-C3-N4 -72°; C9-C10-N11-C12 -163°; C10-N11-C12-O13 5°; N11-C12-C14-C15 -160°, 5.09